**Calculated reaction energies (gas phase, 298.15 K, machine-learned potential, ±3 kJ/mol)**

| reaction | type | heat of reaction (kJ/mol) |
| --- | --- | --- |
| NCCC=CCCN + [H][H] -> NCCCCCCN | hydrogenation of the C=C bond | -110.6 |
| NCCC=CCCN + Cl -> NCCCC(Cl)CCN | addition of hydrogen chloride to the C=C bond | -65.1 |
| NCCC=CCCc1ccccc1 + ClCl -> NCCC=CCCc1cccc(Cl)c1 + Cl | chlorination of the aromatic ring | -120.0 |
| NCCC=CCCc1ccccc1 + [H][H] -> NCCCCCCc1ccccc1 | hydrogenation of the C=C bond | -105.2 |
| NCCC=CCCl + C -> CCC=CCCl + CN | exchange of groups with methane | 22.3 |
| NCCC=CCCl + ClCl -> NC(Cl)CC=CCCl + Cl | chlorination of a saturated carbon | -148.0 |
| NCCC=CCF + BrBr -> NCCC(Br)C(Br)CF | addition of bromine to the C=C bond | -118.7 |
| NCCC=CCF + Br -> NCCCC(Br)CF | addition of hydrogen bromide to the C=C bond | -71.9 |
| NCCC=CCOS(=O)(=O)O + [H][H] -> NCCCCCOS(=O)(=O)O | hydrogenation of the C=C bond | -105.7 |
| NCCC=CCOS(=O)(=O)O + ClCl -> NCC(Cl)C=CCOS(=O)(=O)O + Cl | chlorination of a saturated carbon | -123.9 |
| O=C(CC=CCCl)OO + C -> CC=CCC(=O)OO + CCl | exchange of groups with methane | 11.7 |
| O=C(CC=CCCl)OO + ClCl -> O=C(OO)C(Cl)C=CCCl + Cl | chlorination of a saturated carbon | -100.2 |
| O=C(CC=CC[N+](=O)[O-])OO + C -> CC(=O)OO + CC=CC[N+](=O)[O-] | exchange of groups with methane | -0.1 |
| O=C(CC=CC[N+](=O)[O-])OO + O -> O=C(CCC(O)C[N+](=O)[O-])OO | addition of water to the C=C bond | -59.6 |
| O=C(O)CC=CCC1CC1 + Cl -> O=C(O)CC(Cl)CCC1CC1 | addition of hydrogen chloride to the C=C bond | -65.0 |
| O=C(O)CC=CCC1CC1 + Cl -> O=C(O)CCC(Cl)CC1CC1 | addition of hydrogen chloride to the C=C bond | -74.5 |